**Enthalpies of homolysis (computed, isolated molecules, 298.15 K, ±0.019 eV)**

**[C-]#[N+]CCC=C**

bond,radicals formed,enthalpy of homolysis (eV)
C-C,[C-]#[N+][CH2] + [CH2]C=C (allyl radical),3.041
C-C,[C-]#[N+]C[CH2] + [CH]=C (vinyl radical),4.414
C-H,[C-]#[N+][CH]CC=C + [H] (hydrogen atom),4.067
C-H,[C-]#[N+]C[CH]C=C + [H] (hydrogen atom),3.780
C-H,[C-]#[N+]CC[C]=C + [H] (hydrogen atom),4.704
C-H,[C-]#[N+]CCC=[CH] + [H] (hydrogen atom),4.808

**C#CCCC(C)F**

bond,radicals formed,enthalpy of homolysis (eV)
C-C,[C]#C + [CH2]CC(C)F,5.445
C-C,C#C[CH2] + [CH2]C(C)F,3.482
C-C,C#CC[CH2] + C[CH]F,4.011
C-C,C#CCC[CH]F + [CH3] (methyl radical),4.032
C-F,C#CCC[CH]C + [F] (fluorine atom),5.014
C-H,[C]#CCCC(C)F + [H] (hydrogen atom),5.774
C-H,C#C[CH]CC(C)F + [H] (hydrogen atom),3.885
C-H,C#CC[CH]C(C)F + [H] (hydrogen atom),4.401
C-H,C#CCC[C](C)F + [H] (hydrogen atom),4.283
C-H,C#CCCC([CH2])F + [H] (hydrogen atom),4.475